Calculated positions (Å), relaxed molecules. Atoms in the order of the SMILES, hydrogens last

**COCOC(=S)CCCO**

atom  x (Å)   y (Å)   z (Å)
C1    0.754   -3.077  -0.799
O2    1.964   -2.336  -0.852
C3    1.959   -1.240  -0.034
O4    1.071   -0.256  -0.617
C5    0.888   0.884   0.033
S6    1.608   1.287   1.449
C7    -0.114  1.746   -0.678
C8    -1.547  1.249   -0.451
C9    -1.915  1.145   1.021
O10   -1.686  2.350   1.727
H11   -0.073  -2.508  -1.224
H12   0.518   -3.346  0.233
H13   0.914   -3.978  -1.381
H14   1.592   -1.458  0.972
H15   2.962   -0.824  0.001
H16   0.114   1.732   -1.744
H17   -0.016  2.763   -0.310
H18   -2.223  1.947   -0.945
H19   -1.680  0.271   -0.920
H20   -1.371  0.320   1.490
H21   -2.978  0.928   1.115
H22   -0.742  2.401   1.913

**C=CC(=O)/C=C/[C@@H](O)C(=C)C**

atom  x (Å)   y (Å)   z (Å)
C1    1.377   -0.893  -3.712
C2    1.204   -1.940  -2.901
C3    0.917   -1.873  -1.449
O4    0.779   -2.913  -0.825
C5    0.801   -0.547  -0.789
C6    0.539   -0.474  0.517
C7    0.392   0.797   1.287
O8    0.617   1.891   0.406
C9    -0.973  0.888   1.933
C10   -1.077  0.996   3.259
C11   -2.156  0.859   1.015
H12   1.580   -1.039  -4.762
H13   1.318   0.127   -3.363
H14   1.267   -2.951  -3.282
H15   0.929   0.358   -1.362
H16   0.413   -1.392  1.079
H17   1.145   0.795   2.083
H18   0.526   2.696   0.922
H19   -2.042  1.061   3.744
H20   -0.199  1.010   3.891
H21   -2.204  -0.091  0.481
H22   -3.082  0.996   1.567
H23   -2.075  1.642   0.260